Geometry, calculated (gas phase, Å, at the energy minimum):

C[S@](=O)[SiH2]CCO, C3H10O2SSi

17
C[S@](=O)[SiH2]CCO
Si -1.084 -0.425 1.029
H 0.643 2.837 0.054
O -0.963 -0.701 -1.945
H -0.930 2.230 -0.453
H -0.879 -1.345 2.167
H 1.104 -2.569 0.316
H 1.056 0.745 1.344
H 1.506 -1.066 -0.594
S -0.810 -1.659 -0.781
C 0.952 -2.002 -0.602
H -2.502 -0.042 0.921
C 0.039 1.060 1.099
O 0.745 1.288 -1.226
H 0.121 0.669 -1.651
H -0.318 1.656 1.946
H 1.239 -2.604 -1.461
C 0.082 1.929 -0.164

Rotational constants (GHz): 2.242, 1.478, 1.171

C[S@](=O)[SiH2]Cc1ccncc1, C7H11NOSSi

22
C[S@](=O)[SiH2]Cc1ccncc1
C 0.398 0.162 -1.367
H -1.390 0.408 3.711
H 0.966 -1.770 -0.600
C -0.479 -0.191 3.705
H -1.763 0.478 -3.953
Si 0.243 1.286 1.183
S -0.147 -0.721 2.011
C -0.396 0.786 -2.327
H 0.366 0.376 4.087
H 2.100 0.401 -0.083
C 1.206 0.952 -0.381
H -0.423 1.864 -2.408
C 0.379 -1.232 -1.332
H 1.039 2.014 2.190
H -0.436 -3.000 -2.231
C -0.412 -1.918 -2.244
N -1.172 -1.328 -3.171
C -1.149 0.007 -3.196
H -0.626 -1.093 4.293
O 1.220 -1.352 1.990
H -1.044 1.965 0.932
H 1.521 1.906 -0.809

Rotational constants (GHz): 1.672, 0.496, 0.439

CSC[SiH2]Cc1ccccc1, C9H14SSi

25
CSC[SiH2]Cc1ccccc1
H 0.094 1.570 0.858
H 1.650 -0.077 1.748
H 0.407 2.730 -3.257
C 0.513 1.421 -0.129
C 0.155 2.265 -1.175
H 0.849 -2.833 -0.497
C 0.683 2.072 -2.446
H 0.947 -2.964 1.905
H -1.335 -0.866 -0.016
H 1.994 0.867 -3.647
C 1.409 0.369 -0.336
H -3.505 0.475 2.878
H -1.810 -2.404 0.728
H 2.798 -0.900 0.699
S -1.499 -0.672 2.366
H -0.535 3.078 -0.993
C -3.171 -0.102 2.019
C 1.930 0.182 -1.618
C -1.152 -1.539 0.826
H 2.623 -0.631 -1.796
C 1.574 1.026 -2.664
H -3.180 0.532 1.135
C 1.760 -0.572 0.781
Si 0.644 -2.081 0.759
H -3.841 -0.948 1.874

Rotational constants (GHz): 1.273, 0.518, 0.411

CSC[SiH2][SiH3], C2H10SSi2

15
CSC[SiH2][SiH3]
S -0.571 -1.241 -0.525
Si -1.251 1.905 1.382
H 1.357 2.567 -0.277
H -0.502 2.031 -1.693
C 0.820 -0.099 -0.539
H 1.412 -0.235 -1.446
H 0.914 -2.903 -1.440
H -0.426 -3.601 -0.513
Si 0.188 1.673 -0.436
C 0.317 -2.807 -0.536
H -2.543 1.239 1.130
H 0.955 -2.889 0.342
H -1.503 3.339 1.642
H -0.627 1.313 2.584
H 1.461 -0.291 0.324

Rotational constants (GHz): 4.296, 1.144, 0.975

CSC[SiH2]c1ccc(C#N)cc1, C9H11NSSi

23
CSC[SiH2]c1ccc(C#N)cc1
S -0.318 -2.589 -1.521
H -0.758 -3.101 0.788
H 1.561 -2.648 -0.023
C 1.415 -2.304 -1.048
C -2.020 2.980 1.830
C -1.111 -2.355 0.078
H -0.702 0.790 -1.974
H -0.935 -1.354 0.467
H -2.294 2.174 -0.692
H 3.263 -0.265 -0.808
H 2.028 -2.941 -1.688
C 0.726 0.622 -0.371
H 0.318 2.051 2.701
H 1.918 0.679 1.424
C 0.997 0.995 0.952
C -1.086 2.187 1.082
H 1.801 -0.208 -2.741
N -2.775 3.615 2.436
C -1.372 1.839 -0.240
Si 1.887 -0.507 -1.299
C 0.104 1.768 1.680
H -2.179 -2.491 -0.079
C -0.468 1.064 -0.954

Rotational constants (GHz): 1.397, 0.382, 0.338

CS[SiH2]CNC(C)=O, C4H11NOSSi

19
CS[SiH2]CNC(C)=O
H -2.797 -1.650 0.678
N 0.433 0.634 1.229
S -0.351 -2.073 -0.996
C -1.157 -0.952 -2.188
H 2.959 0.630 -0.540
H -1.431 0.570 2.179
O 0.411 1.603 -0.814
H 2.838 2.306 -0.018
H 1.015 0.209 1.928
Si -1.332 -1.478 0.775
H -0.783 -2.351 1.833
H 2.944 1.009 1.192
H -0.792 -1.238 -3.170
H -1.442 0.978 0.470
C 2.542 1.288 0.220
H -0.877 0.078 -1.981
H -2.236 -1.079 -2.160
C -0.986 0.324 1.213
C 1.040 1.194 0.150

Rotational constants (GHz): 1.931, 0.970, 0.807